## Computed bonds broken and formed (isolated molecules, 298.15 K, bond dissociation enthalpies in kJ/mol, ±2 kJ/mol)

C=CC(CC(C=C)[Si](C)(C)C)OC(C)=O + CCl -> C[Si](C)(C)C + C=CC(Cl)CC(C=C)OC(C)=O
Broken: Si-C in C=CC(CC(C=C)[Si](C)(C)C)OC(C)=O 314, C-Cl in CCl 350
Formed: Si-C in C[Si](C)(C)C 389, C-Cl in C=CC(Cl)CC(C=C)OC(C)=O 294
ΔH = 664 - 683 = -19 kJ/mol

Clc1ccnc(Br)n1 + CCl -> Cc1cnc(Br)nc1Cl + Cl
Broken: C-H in Clc1ccnc(Br)n1 488, C-Cl in CCl 350
Formed: C-C in Cc1cnc(Br)nc1Cl 455, H-Cl in Cl 431
ΔH = 838 - 886 = -48 kJ/mol

CC(=O)N=CC=O + BrBr -> O=CBr + CC(=O)N=CBr
Broken: C-C in CC(=O)N=CC=O 343, Br-Br in BrBr 192
Formed: C-Br in O=CBr 283, C-Br in CC(=O)N=CBr 300
ΔH = 535 - 583 = -48 kJ/mol